Distorted molecules: calculated forces (eV/Å, ±0.009) and positions (Å); atoms in the order of the SMILES, hydrogens last

## O=C1N[C@@H](c2ccc(Cl)cc2)[C@H]1[N+](=O)[O-]

Energy above the relaxed shape: 5.850 eV

{"atoms": ["O", "C", "N", "C", "C", "C", "C", "C", "Cl", "C", "C", "C", "N", "O", "O", "H", "H", "H", "H", "H", "H", "H"],
 "forces": [[-0.517, 5.015, 4.488], [0.611, -5.743, -6.841], [-0.285, -6.329, 5.017], [-3.723, 4.381, 2.422], [0.256, -0.83, 1.119], [1.32, 0.621, 1.815], [0.204, 0.032, -0.041], [0.645, -0.215, 1.059], [-0.643, 0.551, 0.224], [5.832, -2.213, 0.611], [0.215, 2.985, 4.05], [-2.084, 0.608, -4.776], [13.67, -0.444, 15.442], [-15.952, 2.071, -10.228], [2.274, -0.723, -3.342], [1.527, 3.737, -4.487], [1.152, -0.136, -0.148], [-2.019, -0.112, -2.164], [-0.776, -0.334, -1.237], [-3.375, 0.428, -1.452], [-0.856, -1.426, -3.283], [2.527, -1.926, 1.752]],
 "positions": [[1.292, -2.656, -2.816], [1.209, -1.689, -1.907], [1.102, -0.326, -2.001], [1.362, -0.3, -0.574], [0.221, 0.565, 0.049], [0.441, 1.069, 1.347], [-0.544, 1.813, 1.984], [-1.789, 2.017, 1.322], [-2.989, 2.802, 2.246], [-2.105, 1.499, 0.091], [-1.048, 0.69, -0.539], [1.237, -1.785, -0.38], [-0.057, -2.421, -0.038], [-1.033, -2.269, -0.397], [-0.099, -2.524, 1.451], [1.308, 0.246, -2.678], [2.247, 0.155, -0.196], [1.423, 0.96, 2.023], [-0.302, 2.213, 3.006], [-3.004, 1.538, -0.336], [-1.155, 0.282, -1.444], [2.039, -2.324, -0.121]]}

## CSC(=O)C(=O)Oc1ccccc1

Energy above the relaxed shape: 1.584 eV

{"atoms": ["C", "S", "C", "O", "C", "O", "O", "C", "C", "C", "C", "C", "C", "H", "H", "H", "H", "H", "H", "H", "H"],
 "forces": [[-0.117, 1.468, -1.441], [-0.384, -1.146, -1.068], [-0.028, -0.717, 2.65], [0.68, 1.058, -0.09], [-0.398, 1.55, -2.371], [1.044, 0.225, 0.677], [-0.835, -1.773, 0.203], [0.44, -0.662, 4.885], [-1.914, -0.002, -4.486], [-0.35, 2.114, 1.111], [1.766, -3.575, 0.389], [-0.057, -0.105, 1.628], [1.262, 0.712, -2.452], [-0.259, -1.041, 0.746], [-0.631, 0.155, -0.326], [1.035, 0.115, 0.846], [1.387, 0.278, 0.31], [-0.04, -0.164, -0.63], [-0.95, 0.726, 0.611], [-1.363, 1.032, -1.422], [-0.29, -0.246, 0.226]],
 "positions": [[-3.903, -1.988, 2.633], [-3.084, -1.934, 1.012], [-1.832, -0.792, 1.352], [-1.765, -0.367, 2.485], [-0.786, -0.639, 0.296], [-0.956, -1.262, -0.731], [0.068, 0.43, 0.474], [1.069, 0.661, -0.505], [0.735, 1.119, -1.68], [1.75, 1.419, -2.617], [3.043, 1.675, -2.164], [3.387, 1.056, -0.895], [2.367, 0.625, 0.006], [-4.304, -0.953, 2.674], [-4.6, -2.808, 2.608], [-3.226, -2.198, 3.409], [-0.345, 1.054, -1.995], [1.443, 1.804, -3.565], [3.893, 1.728, -2.887], [4.422, 0.832, -0.442], [2.645, 0.283, 0.982]]}

## CS[C@@H]1CC[C@@H](S(C)(=O)=O)C1=O

Energy above the relaxed shape: 1.419 eV

{"atoms": ["C", "S", "C", "C", "C", "C", "S", "C", "O", "O", "C", "O", "H", "H", "H", "H", "H", "H", "H", "H", "H", "H", "H", "H"],
 "forces": [[-0.009, -0.013, -0.002], [0.001, 0.008, 0.01], [0.014, 0.001, 0.001], [0.0, 0.02, -0.021], [-0.032, -0.005, -0.022], [0.272, -0.094, -0.243], [13.506, -7.3, -11.384], [0.266, -0.201, -0.115], [-13.965, 7.739, 11.986], [0.054, -0.139, -0.181], [-0.143, -0.034, 0.058], [0.028, -0.008, -0.021], [-0.002, 0.001, -0.001], [0.006, -0.002, 0.002], [0.007, 0.012, -0.003], [0.015, -0.005, 0.007], [-0.005, 0.004, -0.008], [0.004, -0.019, 0.02], [0.016, 0.013, 0.013], [0.021, -0.025, 0.026], [-0.006, -0.021, -0.012], [-0.017, -0.009, -0.019], [-0.043, 0.067, -0.078], [0.011, 0.007, -0.016]],
 "positions": [[0.817, -3.103, -1.536], [0.344, -2.733, 0.16], [1.067, -1.073, 0.352], [0.78, -0.579, 1.766], [-0.683, -0.107, 1.719], [-0.86, 0.474, 0.311], [-0.595, 2.246, 0.379], [-0.898, 2.802, -1.264], [-1.482, 2.733, 1.132], [0.792, 2.454, 0.69], [0.237, -0.176, -0.539], [0.388, -0.007, -1.725], [1.9, -3.128, -1.633], [0.4, -2.373, -2.225], [0.412, -4.088, -1.755], [2.115, -1.089, 0.063], [1.433, 0.264, 1.982], [0.942, -1.351, 2.514], [-1.364, -0.949, 1.836], [-0.913, 0.621, 2.494], [-1.847, 0.323, -0.123], [-1.945, 2.637, -1.501], [-0.246, 2.268, -1.949], [-0.674, 3.866, -1.251]]}